Computed isomers (isolated molecules, 298.15 K)

C8H15FO2Si (±0.01 eV)

isomer: ΔH relative to the lowest isomer listed (eV)
C[Si](C)(C)[C@@H]1C(=O)OC[C@H]1CF: 0.000
C[Si](C)(C)[C@@H]1C(=O)OC[C@@H]1CF: 0.088

C9H8FNO2 (±0.01 eV)

O=CC/C(=N\O)c1ccc(F)cc1: 0.000
O=CC/C(=N/O)c1ccc(F)cc1: 0.124

C5H6N2O4 (±0.02 eV)

CC(=O)O[C@@H](C#N)C[N+](=O)[O-]: 0.000
C=C/C=N/OC(=O)C[N+](=O)[O-]: 1.975